Geometry of C=CCCC(=N)OC[Si](C)(C)C, C9H19NOSi, computed (gas phase, Å, at the energy minimum)

Rotational constants (GHz): 1.374, 0.331, 0.298

31
C=CCCC(=N)OC[Si](C)(C)C
C 3.7978 -3.3441 1.3087
C 3.2286 -2.1470 1.1803
C 1.7957 -1.9229 0.8162
C 1.0339 -1.2076 1.9390
C -0.3834 -0.9067 1.5428
N -1.4537 -1.4337 1.9777
O -0.4100 0.0363 0.5811
C -1.7089 0.3844 0.0616
Si -1.4430 1.6928 -1.2694
C -3.1118 2.1140 -1.9928
C -0.3126 0.9915 -2.5771
C -0.6674 3.1955 -0.4824
H 3.2352 -4.2531 1.1393
H 4.8385 -3.4463 1.5791
H 3.8239 -1.2569 1.3590
H 1.7321 -1.3104 -0.0851
H 1.3150 -2.8780 0.5983
H 1.0340 -1.8218 2.8385
H 1.5357 -0.2668 2.1730
H -1.2304 -2.1173 2.6925
H -2.1931 -0.5162 -0.3245
H -2.3395 0.7410 0.8799
H -3.7961 2.4797 -1.2261
H -3.5712 1.2451 -2.4658
H -3.0175 2.8930 -2.7509
H -0.7591 0.1204 -3.0589
H 0.6352 0.6809 -2.1355
H -0.0975 1.7289 -3.3516
H -0.4529 3.9656 -1.2245
H 0.2696 2.9295 0.0078
H -1.3271 3.6303 0.2699